Computed enthalpies of isomers (isolated molecules, 298.15 K)

**C8H6F3N5O2S (±0.8 kcal/mol)**

isomer	ΔH relative to the lowest isomer listed (kcal/mol)
CS(=O)(=O)c1nncc2nc(C(F)(F)F)nc(N)c12	0.0
NC(=O)c1occc1SCn1nnc(C(F)(F)F)n1	13.1

**C12H18N4O2 (±0.3 kcal/mol)**

isomer	ΔH relative to the lowest isomer listed (kcal/mol)
C#C[C@@]1(C(C)C)[C@H](C)CO[C@H]1CNc1nnno1	0.0
C#C[C@]1(C(C)C)[C@H](C)CO[C@@H]1CNc1nnno1	0.0
C#C[C@@]1(C(C)C)[C@@H](C)CO[C@@H]1CNc1nnno1	2.6
C#C[C@@]1(C(C)C)[C@H](C)CO[C@@H]1CNc1nnno1	4.5

**C16H15N (±0.3 kcal/mol)**

isomer	ΔH relative to the lowest isomer listed (kcal/mol)
C=C(/C=C/Cc1ccccc1)c1ccncc1	0.0
C=C(/C=C\Cc1ccccc1)c1ccncc1	2.3

**C7H7N3O3 (±0.6 kcal/mol)**

isomer	ΔH relative to the lowest isomer listed (kcal/mol)
O=C(Nc1ccccc1)N[N+](=O)[O-]	0.0
NC(=O)c1ccc(N[N+](=O)[O-])cc1	0.5
N#C[C@@](N)(Cc1ccco1)[N+](=O)[O-]	24.9